Bonds broken and formed, calculated (gas phase, 298.15 K, bond dissociation enthalpies in kcal/mol, machine-learned potential, ±0.6 kcal/mol)

CC(C)c1ccc2cc(C(=O)O)oc2c1 + CCl (chloromethane) -> C (methane) + CC(C)c1ccc2c(Cl)c(C(=O)O)oc2c1; broken H-C in CC(C)c1ccc2cc(C(=O)O)oc2c1 120.8, C-Cl in CCl (chloromethane) 83.6; formed H-C in C (methane) 104.7, C-Cl in CC(C)c1ccc2c(Cl)c(C(=O)O)oc2c1 100.7; ΔH 204.4 - 205.4 = -1.0 kcal/mol